**Electron affinities of radicals (computed, isolated molecules, 298.15 K, machine-learned potential, ±2 kJ/mol)**

radical,anion,electron affinity (kJ/mol)
[NH]C(=O)c1cccnc1C(F)(F)F,[NH-]C(=O)c1cccnc1C(F)(F)F,331.9